## Calculated enthalpies of isomers (gas phase, 298.15 K, from a machine-learned potential, ±0.2 kcal/mol)

### C10H16ClNO

{"isomer": "C=C[C@@H](CCl)C[C@@H](C=C)NC(C)=O", "enthalpy_above_the_lowest_of_these_kcal_per_mol": 0.7}
{"isomer": "C=C[C@@H](CCl)C[C@H](C=C)NC(C)=O", "enthalpy_above_the_lowest_of_these_kcal_per_mol": 0.0}

### C8H11NO2

{"isomer": "NC/C=C\\OCc1ccco1", "enthalpy_above_the_lowest_of_these_kcal_per_mol": 0.3}
{"isomer": "NC/C=C/OCc1ccco1", "enthalpy_above_the_lowest_of_these_kcal_per_mol": 0.0}

### C4H6N2OS

{"isomer": "COc1cc(S)n[nH]1", "enthalpy_above_the_lowest_of_these_kcal_per_mol": 25.6}
{"isomer": "NCc1coc(S)n1", "enthalpy_above_the_lowest_of_these_kcal_per_mol": 13.8}
{"isomer": "COc1c[nH]c(S)n1", "enthalpy_above_the_lowest_of_these_kcal_per_mol": 13.5}
{"isomer": "NCc1nc(S)co1", "enthalpy_above_the_lowest_of_these_kcal_per_mol": 12.9}
{"isomer": "CSc1nc(N)co1", "enthalpy_above_the_lowest_of_these_kcal_per_mol": 10.8}
{"isomer": "COc1nc(S)c[nH]1", "enthalpy_above_the_lowest_of_these_kcal_per_mol": 9.3}
{"isomer": "CSc1coc(N)n1", "enthalpy_above_the_lowest_of_these_kcal_per_mol": 6.8}
{"isomer": "OCc1c[nH]c(S)n1", "enthalpy_above_the_lowest_of_these_kcal_per_mol": 5.4}
{"isomer": "OCc1nc(S)c[nH]1", "enthalpy_above_the_lowest_of_these_kcal_per_mol": 4.6}
{"isomer": "CSc1nc(O)c[nH]1", "enthalpy_above_the_lowest_of_these_kcal_per_mol": 2.4}
{"isomer": "Nc1nc(CO)cs1", "enthalpy_above_the_lowest_of_these_kcal_per_mol": 1.0}
{"isomer": "CSc1c[nH]c(O)n1", "enthalpy_above_the_lowest_of_these_kcal_per_mol": 0.0}

### C8H18O2Si

{"isomer": "C[Si](C)(C)/C=C(/O)CCCO", "enthalpy_above_the_lowest_of_these_kcal_per_mol": 1.1}
{"isomer": "C[Si](C)(C)/C=C(\\O)CCCO", "enthalpy_above_the_lowest_of_these_kcal_per_mol": 0.0}

### C8H14BrNO

{"isomer": "CC(=O)N[C@H]1CC[C@H](Br)CC1", "enthalpy_above_the_lowest_of_these_kcal_per_mol": 0.3}
{"isomer": "CC(=O)N[C@H]1CC[C@@H](Br)CC1", "enthalpy_above_the_lowest_of_these_kcal_per_mol": 0.0}

### C15H23N3O5S

{"isomer": "COCC[C@@H]1CC[C@@H](NC(=O)Nc2ccc(O)c(S(N)(=O)=O)c2)C1", "enthalpy_above_the_lowest_of_these_kcal_per_mol": 0.0}
{"isomer": "COCC[C@@H]1CC[C@H](NC(=O)Nc2ccc(O)c(S(N)(=O)=O)c2)C1", "enthalpy_above_the_lowest_of_these_kcal_per_mol": 0.0}